Electron affinities of radicals (computed, gas phase, 298.15 K, ±0.02 eV)

radical: anion, electron affinity (eV)
CSc1coc([O])n1: CSc1coc([O-])n1, 2.527